Enthalpies of isomers, calculated (gas phase, 298.15 K)

C7H11NO2 (±0.8 kJ/mol)

isomer: relative enthalpy (kJ/mol)
O=C(O)C[C@H]1C[N@]1C1CC1: 0
O=C(O)C[C@H]1C[N@@]1C1CC1: 14

C5H10N2 (±0.7 kJ/mol)

C=C(C)/C=N/CN: 0
C=C(C)/C=N\CN: 30

C7H8FN5O2 (±3 kJ/mol)

CC(=O)Nc1nc(F)nc(N)c1/C=N/O: 0
NCc1cc(COc2nnno2)c(F)[nH]1: 259

C12H15NO (±1 kJ/mol)

C=C(C)[C@H](O)/C=C\c1ccc(N)cc1: 8
C=C(C)[C@H](O)/C=C/c1ccc(N)cc1: 0

C10H20N2O5 (±1.1 kJ/mol)

NC[C@]1(O)CO[C@H]2CCC[C@@](CO)(NO)[C@]21O: 0
NC[C@]1(O)CO[C@H]2CCC[C@](CO)(NO)[C@]21O: 13
NC[C@]1(O)CO[C@H]2CCC[C@@](CO)(NO)[C@@]21O: 20
NC[C@]1(O)CO[C@H]2CCC[C@](CO)(NO)[C@@]21O: 22

C8H13FO (±0.8 kJ/mol)

F[C@H]1CCC[C@H](C2CC2)O1: 0
F[C@H]1CCC[C@@H](C2CC2)O1: 10

C13H24N2S (±1.1 kJ/mol)

C=C[C@]1(SC)N[C@@H](CN)[C@H]2CCCCC[C@H]21: 17
C=C[C@]1(SC)N[C@@H](CN)[C@H]2CCCCC[C@@H]21: 12
C=C[C@]1(SC)N[C@H](CN)[C@H]2CCCCC[C@@H]21: 0
C=C[C@]1(SC)N[C@H](CN)[C@@H]2CCCCC[C@H]21: 6

C11H24N2OS (±1 kJ/mol)

CC(C)(CCN)[C@](C)(NO)[C@@H]1CCCS1: 0
CC(C)(CCN)[C@](C)(NO)[C@H]1CCCS1: 0